Conformers, calculated (gas phase, atoms numbered as in the SMILES, hydrogens last, machine-learned potential, ±0.004 eV)

CO/C=C\[C@H]1C[C@H]1[C@@H]1CO1:

conformer: shape | relative energy (eV)
1: C1-O2-C3-C4 -168°; C3-C4-C5-C6 152°; C6-C7-C8-C9 111° | 0.000
2: C1-O2-C3-C4 174°; C3-C4-C5-C6 150°; C6-C7-C8-C9 112° | 0.002
3: C1-O2-C3-C4 150°; C3-C4-C5-C6 -139°; C6-C7-C8-C9 -119° | 0.005
4: C1-O2-C3-C4 -177°; C3-C4-C5-C6 45°; C6-C7-C8-C9 -125° | 0.027
5: C1-O2-C3-C4 -172°; C3-C4-C5-C6 44°; C6-C7-C8-C9 -126° | 0.028

C=CC[C@H](NF)C(=O)O:

1: C1-C2-C3-C4 115°; C2-C3-C4-N5 -67°; C3-C4-N5-F6 159°; C3-C4-C7-O8 -75°; C4-C7-O9-H17 4° | 0.000
2: C1-C2-C3-C4 -120°; C2-C3-C4-N5 -56°; C3-C4-N5-F6 -63°; C3-C4-C7-O8 152°; C4-C7-O9-H17 -178° | 0.013
3: C1-C2-C3-C4 -112°; C2-C3-C4-N5 63°; C3-C4-N5-F6 179°; C3-C4-C7-O8 -83°; C4-C7-O9-H17 -179° | 0.023
4: C1-C2-C3-C4 5°; C2-C3-C4-N5 -72°; C3-C4-N5-F6 176°; C3-C4-C7-O8 87°; C4-C7-O9-H17 178° | 0.027
5: C1-C2-C3-C4 -104°; C2-C3-C4-N5 60°; C3-C4-N5-F6 56°; C3-C4-C7-O8 -76°; C4-C7-O9-H17 -179° | 0.059

COc1ccc(C=C=CN(C)C)cc1:

1: C1-O2-C3-C4 -180°; C5-C6-C7-C8 2°; C8-C9-N10-C11 -7° | 0.000
2: C1-O2-C3-C4 0°; C5-C6-C7-C8 -179°; C8-C9-N10-C11 9° | 0.007
3: C1-O2-C3-C4 -179°; C5-C6-C7-C8 -178°; C8-C9-N10-C11 -7° | 0.007
4: C1-O2-C3-C4 -1°; C5-C6-C7-C8 -2°; C8-C9-N10-C11 -141° | 0.015